# Bond dissociation enthalpy by substituent (computed, gas phase, 298.15 K, machine-learned potential, ±2 kJ/mol)

substituent,molecule,product,bond dissociation enthalpy (kJ/mol)
cyano,CN(C)N1CCN(C#N)CC1,CN(C)N1C[CH]N(C#N)CC1 + [H],401.8
dimethylamino,CN(C)N1CCN(N(C)C)CC1,CN(C)N1[CH]CN(N(C)C)CC1 + [H],390.8
phenyl,CN(C)N1CCN(c2ccccc2)CC1,CN(C)N1C[CH]N(c2ccccc2)CC1 + [H],383.8
nitro,CN(C)N1CCN([N+](=O)[O-])CC1,CN(C)N1C[CH]N([N+](=O)[O-])CC1 + [H],395.3
methoxycarbonyl,COC(=O)N1CCN(N(C)C)CC1,COC(=O)N1[CH]CN(N(C)C)CC1 + [H],408.1
amino,CN(C)N1CCN(N)CC1,CN(C)N1C[CH]N(N)CC1 + [H],393.8
methoxy,CON1CCN(N(C)C)CC1,CON1[CH]CN(N(C)C)CC1 + [H],403.8
carbamoyl,CN(C)N1CCN(C(N)=O)CC1,CN(C)N1C[CH]N(C(N)=O)CC1 + [H],394.6
acetamido,CC(=O)NN1CCN(N(C)C)CC1,CC(=O)NN1[CH]CN(N(C)C)CC1 + [H],398.2
formyl,CN(C)N1CCN(C=O)CC1,CN(C)N1C[CH]N(C=O)CC1 + [H],395.7
acetyl,CC(=O)N1CCN(N(C)C)CC1,CC(=O)N1[CH]CN(N(C)C)CC1 + [H],404.7
tert-butyl,CN(C)N1CCN(C(C)(C)C)CC1,CN(C)N1C[CH]N(C(C)(C)C)CC1 + [H],387.0